**Electron affinities of radicals (calculated, isolated molecules, 298.15 K, from a machine-learned potential, ±0.5 kcal/mol)**

radical: anion | electron affinity (kcal/mol)
- [O]CCN1C=CNC=C1: [O-]CCN1C=CNC=C1 | 45.2
- OCCN1C=C[N]C=C1: OCCN1C=C[N-]C=C1 | 19.0
- CC(C)(C)c1cccc(C(=O)[N]CS)c1: CC(C)(C)c1cccc(C(=O)[N-]CS)c1 | 74.7
- CC(C)(C)c1cccc(C(=O)NC[S])c1: CC(C)(C)c1cccc(C(=O)NC[S-])c1 | 59.6